# Geometry, calculated (isolated molecules, Å, at the energy minimum)

28
C7H16BrN3O
H 0.1845 -0.7058 -3.3714
C -0.5494 1.3958 -1.9095
H -0.0204 -1.8907 0.7576
H 1.8076 -0.4462 3.6741
N 0.4119 1.2209 -3.0038
N 0.8688 -0.1350 -2.8907
H -0.6292 2.4486 -1.6464
H -1.2795 1.6225 1.4290
C 0.9888 -0.9715 3.1876
H 0.5450 -1.5193 -1.3744
H 1.2270 1.7964 -2.8291
C -0.4118 -0.9825 1.2331
H -1.1886 -1.3000 1.9312
Br -2.2667 -1.2768 -0.8509
H 0.1451 -0.9941 3.8763
H 1.4237 -0.1577 1.3890
O 2.1824 -0.3340 -0.9333
H 2.7881 -0.7811 -1.5307
H -2.6865 0.5467 1.4474
C -1.9219 0.9918 0.8137
C -1.0616 -0.0833 0.1781
C 0.8816 -0.4863 -1.4802
H -2.4115 1.6029 0.0581
H -1.5249 1.0437 -2.2480
C -0.0267 0.5226 -0.7603
H 1.3017 -2.0065 3.0011
N 0.6051 -0.2560 1.9779
H 0.6172 1.1348 -0.1251
SMILES: CNC[C@](C)(Br)[C@@H]1CNN[C@H]1O

37
C9H17BClN5O4
H -1.7814 1.4597 -1.6912
C 0.1118 -1.0694 0.8158
O -1.7120 -0.1864 2.1060
N -1.2898 1.6800 3.5856
H -2.3164 0.8309 -3.2537
Cl -1.9749 -0.3303 5.2389
N -1.0090 3.2960 4.9504
H 1.0119 -2.1874 -3.0858
C -1.5301 1.2451 4.8410
O -0.4618 -2.4525 -1.0660
N -1.3674 2.2170 5.7005
H -0.8467 -1.7606 -1.6343
H 1.2949 0.9440 -2.3910
H -1.7572 -0.3613 0.0320
C 0.6195 -1.8303 -0.4030
H 2.5114 0.2042 0.1939
N -0.9576 2.9947 3.7057
H 2.4991 -2.6005 -2.2537
H -0.9315 1.9371 -3.1639
H 2.4417 -1.1506 -3.2574
H -1.8794 -1.8563 0.9563
C 0.6542 0.2937 -1.7794
C -1.4447 1.1076 -2.6654
H 3.3479 0.1016 -1.3622
C 2.7305 -0.4461 -0.6492
O 0.8431 -0.6226 1.6693
C 1.8682 -1.7671 -2.5632
H 0.3730 0.8745 -0.8966
H -0.6252 2.7297 1.4943
B -1.2658 1.0722 2.2347
C -1.3954 -0.8843 0.9206
N -0.5842 -0.0587 -2.4822
O -0.8777 1.8482 1.1988
H 3.3122 -1.2902 -0.2785
C 1.4624 -0.9336 -1.3472
H -0.3420 -0.4239 -3.3955
H 1.2685 -2.6242 -0.0244
SMILES: CNCC(C)(C)[C@H](O)C(=O)COB(O)n1nnnc1Cl

42
C14H24N4
H 1.0659 1.4298 0.6949
H 1.6428 -1.3776 -0.2911
H -3.3972 -1.6311 2.6152
N 0.2253 -1.0245 1.2832
H -0.4695 0.1460 -1.5461
H 5.3738 4.2810 -4.1655
H -1.2757 0.7689 2.5696
H -1.6698 -1.6084 2.9596
C 1.4197 -0.6772 0.5256
C 4.3051 2.3738 -4.2610
H 3.0019 0.8785 -3.4837
H -1.0478 1.3022 -0.3562
C -2.2159 -0.5732 1.1615
H 4.5534 1.9185 -5.2028
H -3.3855 -4.0467 3.0448
C 2.4686 2.1206 -1.1745
H -1.6429 -4.0202 3.3315
H -3.0432 0.7372 2.6658
H 2.3990 2.7979 -0.3182
C -2.4041 -4.0983 2.5556
H 0.2247 -1.9969 1.5644
H -2.8390 -3.1795 0.8069
H -2.3027 -5.0719 2.0807
N 3.4651 1.7638 -3.3799
C -0.4426 0.4082 -0.4894
H -2.2578 1.5993 1.3517
H -1.0605 -1.6459 -0.2727
H 4.1668 4.4900 -1.7410
C 4.0787 3.6801 -2.4448
C -2.1920 0.7137 1.9830
C 4.7066 3.5715 -3.7092
N 1.8411 1.0101 -1.2213
H -3.4472 -1.4526 -0.4118
C -2.4003 -1.7266 2.1555
C 3.3135 2.5428 -2.2671
C -3.3807 -0.5337 0.1739
H -3.2640 0.2918 -0.5296
H -4.3260 -0.3946 0.7005
N -2.1923 -3.0455 1.5736
H 2.2932 -0.6018 1.1720
C -0.9078 -0.7794 0.3815
C 1.0191 0.6599 -0.0851
SMILES: CNCC(C)(C)[C@H]1C[C@H](/N=C/c2ccc[nH]2)CN1

35
C10H18ClN5O
N -1.9674 0.7319 -0.2604
H 0.8707 2.4762 -2.1236
Cl 1.1044 -3.2556 -0.8200
H 0.7002 -2.2388 2.1412
H -1.5052 2.3181 3.8558
C 1.0462 1.9900 -0.1783
O -0.7036 1.8410 3.6299
H -2.4835 -0.8266 1.0901
H -3.3882 1.7059 -1.4442
H 2.8287 -2.1265 -3.2290
C -0.1398 0.3455 2.1191
N -1.1121 1.0413 2.5523
C -0.3393 -0.6710 1.0264
H 3.9368 -0.7717 -2.9479
C -0.2976 -2.0279 1.7593
C -3.1748 0.7040 -1.0774
H 1.9860 2.5199 -0.0487
H -2.0941 1.4028 0.4879
H -1.7432 -1.3193 -0.4342
H -4.0556 0.3367 -0.5369
H 0.4577 2.0809 0.7258
H -0.9945 -1.9954 2.5954
H -0.5353 2.0185 -1.3969
N 1.4175 0.5769 -0.3542
H -3.0125 0.0553 -1.9375
C 0.7766 -0.5757 0.0051
N 2.3824 0.3701 -1.2745
N 0.3199 2.5508 -1.2790
H 4.0306 -2.2321 -1.9515
H -0.5874 -2.8376 1.0972
C 1.4032 -1.5636 -0.7437
C 2.3923 -0.9319 -1.5159
C -1.7147 -0.5613 0.3517
H 0.8426 0.4204 2.5832
C 3.3531 -1.5516 -2.4666
SMILES: CNC[C@](C)(/C=N/O)c1c(Cl)c(C)nn1CN

47
C14H25F3N2OS2
H -0.7938 -2.2760 -1.2647
H 0.8665 -2.3584 1.2663
S -1.2355 -0.5206 0.3184
H 1.3407 -3.4616 -1.5291
H 0.7303 2.6376 -1.9976
F -0.8099 0.7758 3.0553
C 0.7905 -2.2657 0.1795
H 2.7537 1.3619 -0.7385
H -0.6350 1.1042 -4.0779
H -1.9374 2.4371 -0.2228
H -2.5459 -3.2392 0.2362
H 2.3819 -0.7771 0.1086
H -3.2938 3.0704 1.6030
H -2.2682 1.7245 -3.7677
H 1.3167 -0.8163 -1.3064
C -0.6853 -2.1942 -0.1800
C 0.4605 0.1495 0.4256
N -1.5500 2.3581 0.7098
H 2.5233 -3.4813 -0.2179
C -1.4837 -3.3074 0.4682
H 0.9106 0.9146 -2.2210
C -2.2231 3.2637 1.6235
C 0.2780 0.0231 2.9261
C 0.8352 -4.7624 0.1168
N -1.0739 1.6572 -2.0563
H 2.5098 1.8043 0.9571
C 0.6533 1.5758 -0.1691
H -1.8681 3.0864 2.6382
H 0.2694 2.6631 1.6404
C 0.3300 1.6725 -1.6735
H 2.2657 2.9993 -0.3184
F 1.0896 0.3110 3.9437
C 1.4533 -3.4847 -0.4424
F -0.1061 -1.2516 3.0853
C 2.1407 1.9491 -0.0548
H 1.0104 -4.8218 1.1924
H 0.0884 3.6081 0.1698
H -0.8928 2.8267 -3.7764
S -0.9425 -4.9043 -0.1977
H -2.0578 4.3240 1.3877
C 1.3535 -0.9172 -0.2203
C -0.1305 2.6280 0.6246
H 1.2737 -5.6475 -0.3419
C -1.2206 1.8262 -3.4934
H -1.3646 -3.2818 1.5520
H -1.4832 0.7768 -1.7690
O 0.9758 0.2403 1.8084
SMILES: CNCC(C)(CNC)[C@]1(OC(F)(F)F)C[C@@H]2CCSC[C@H]2S1

44
C15H20N4O4S
H 4.2758 -1.1680 2.0130
H -1.0651 2.9252 -2.9649
C -0.1428 0.6407 0.0583
O 1.0683 -2.4200 -0.9932
C -1.3079 -1.7533 -1.5916
N -3.1766 -1.0440 -2.5230
C -2.6260 0.7235 0.7239
H 2.3898 1.5484 -2.9630
C 1.7859 -0.4902 1.2722
C 3.5070 -1.9390 2.1440
C -1.0325 -1.2032 -2.7970
H 3.5033 -2.5685 1.2556
O -0.7995 -3.8681 -0.2221
C -0.4159 -1.6704 1.0777
C -1.4641 1.0957 -0.1246
C 0.5147 1.8711 -1.9603
O -2.6665 2.7617 1.5919
C -0.1728 0.2966 2.5609
H -0.0985 -1.0735 -3.3076
N -3.2659 1.5001 1.5119
C 0.2578 -0.2910 1.2075
N 2.1689 -1.3968 2.3459
H -2.7881 2.2532 -1.3360
C 1.5928 2.2888 -2.9203
H -3.0695 -0.2616 0.6438
N -2.2400 -0.7905 -3.3113
H 2.0369 3.2364 -2.6128
H 0.3304 1.2509 2.7183
H -3.2436 3.2195 2.2075
H -1.2423 0.4671 2.6218
C -0.7975 2.2999 -2.1236
H 2.1389 -0.9369 0.3459
H 3.7788 -2.5570 2.9969
H 1.1925 2.4230 -3.9237
O -2.6149 -1.6987 -1.3591
H 1.8354 0.7182 -0.7737
H 2.2574 0.4965 1.3695
H 2.1426 -0.9116 3.2318
C -1.7670 1.9204 -1.2093
H -1.4890 -1.6395 1.2668
S -0.2438 -2.5719 -0.4423
C 0.8145 1.0541 -0.8725
H 0.0409 -2.3522 1.8001
H 0.0971 -0.3854 3.3668
SMILES: CNC[C@](C)(CS(=O)(=O)c1cnno1)c1cc(C)ccc1/C=N\O